A relaxed molecule, calculated positions (Å). Atoms in the order of the SMILES, hydrogens last

{"atoms": ["C", "O", "C", "C", "S", "C", "C", "C", "C", "C", "C", "F", "F", "F", "C", "C", "H", "H", "H", "H", "H", "H", "H", "H", "H", "H", "H", "H", "H"],
 "positions": [[-3.255, -0.236, 2.393], [-2.281, 0.22, 1.481], [-2.823, 1.162, 0.579], [-1.736, 1.653, -0.348], [-0.485, 2.695, 0.429], [0.567, 1.464, 1.258], [1.181, 0.482, 0.307], [0.682, -0.818, 0.219], [1.233, -1.727, -0.676], [2.288, -1.338, -1.492], [2.895, -2.34, -2.426], [3.693, -3.203, -1.777], [1.96, -3.076, -3.042], [3.637, -1.764, -3.375], [2.794, -0.044, -1.417], [2.237, 0.858, -0.522], [-2.776, -0.959, 3.048], [-3.648, 0.588, 2.993], [-4.087, -0.72, 1.872], [-3.254, 2.004, 1.132], [-3.623, 0.691, -0.008], [-2.184, 2.282, -1.117], [-1.25, 0.814, -0.849], [1.337, 2.066, 1.742], [-0.016, 0.956, 2.019], [-0.15, -1.105, 0.847], [0.839, -2.732, -0.744], [3.611, 0.255, -2.057], [2.617, 1.87, -0.473]]}

Bonds of each atom but hydrogen, with their lengths:
C1: O2 1.410, H17 1.087, H18 1.092, H19 1.094
O2: C1 1.410, C3 1.412
C3: O2 1.412, C4 1.511, H20 1.096, H21 1.098
C4: C3 1.511, S5 1.804, H22 1.090, H23 1.091
S5: C4 1.804, C6 1.819
C6: S5 1.819, C7 1.499, H24 1.091, H25 1.085
C7: C6 1.499, C8 1.395, C16 1.394
C8: C7 1.395, C9 1.390, H26 1.081
C9: C8 1.390, C10 1.389, H27 1.082
C10: C9 1.389, C11 1.498, C15 1.391
C11: C10 1.498, F12 1.343, F13 1.340, F14 1.335
F12: C11 1.343
F13: C11 1.340
F14: C11 1.335
C15: C10 1.391, C16 1.387, H28 1.080
C16: C7 1.394, C15 1.387, H29 1.082

Aromatic bonds: C7:C8, C7:C16, C8:C9, C9:C10, C10:C15, C15:C16

SMILES: COCCSCc1ccc(C(F)(F)F)cc1